Relaxed molecules, calculated positions (bohr). Atoms in the order of the SMILES, hydrogens last

atom,x (bohr),y (bohr),z (bohr)
N1,-2.695,2.169,5.723
C2,-0.820,1.054,5.580
C3,1.534,-0.374,5.310
C4,1.918,-1.308,2.599
C5,-0.182,-3.029,1.614
C6,0.258,-2.981,-1.234
C7,0.806,-0.183,-1.805
C8,-1.578,1.255,-2.399
C9,-2.550,1.294,-5.060
C10,-1.415,3.644,-3.916
C11,2.088,0.829,0.629
H12,1.477,-1.961,6.624
H13,3.092,0.848,5.883
H14,3.683,-2.379,2.588
H15,-2.025,-2.209,2.059
H16,-0.115,-4.918,2.430
H17,-1.334,-3.694,-2.327
H18,1.907,-4.137,-1.689
H19,2.067,-0.006,-3.428
H20,-2.993,1.237,-0.917
H21,-4.566,1.258,-5.364
H22,-1.453,0.308,-6.471
H23,-2.669,5.182,-3.451
H24,0.434,4.211,-4.571
H25,4.045,1.384,0.305
H26,1.082,2.504,1.289

Bonds of each atom but hydrogen, with their lengths:
N1: C2 2.186
C2: N1 2.186, C3 2.766
C3: C2 2.766, C4 2.893, H12 2.061, H13 2.061
C4: C3 2.893, C5 2.888, C11 2.911, H14 2.065
C5: C4 2.888, C6 2.882, H15 2.066, H16 2.059
C6: C5 2.882, C7 2.908, H17 2.059, H18 2.065
C7: C6 2.908, C8 2.847, C11 2.931, H19 2.063
C8: C7 2.847, C9 2.833, C10 2.835, H20 2.049
C9: C8 2.833, C10 2.849, H21 2.039, H22 2.041
C10: C8 2.835, C9 2.849, H23 2.038, H24 2.042
C11: C4 2.911, C7 2.931, H25 2.060, H26 2.062

Triple bond: N1#C2

SMILES: N#CC[C@H]1CC[C@@H](C2CC2)C1

atom,x (bohr),y (bohr),z (bohr)
C1,-3.569,-5.457,2.351
C2,-2.723,-3.525,0.576
C3,-2.032,-1.926,-0.894
C4,-1.167,0.030,-2.660
O5,-0.098,2.149,-1.439
C6,2.170,1.567,-0.136
C7,3.208,4.035,0.832
O8,3.750,5.725,-1.167
H9,-2.666,-5.199,4.182
H10,-3.094,-7.335,1.661
H11,-5.605,-5.363,2.620
H12,0.202,-0.793,-3.978
H13,-2.757,0.742,-3.751
H14,3.516,0.686,-1.439
H15,1.796,0.266,1.426
H16,4.975,3.701,1.829
H17,1.856,4.868,2.154
H18,2.238,5.832,-2.166

Bonds of each atom but hydrogen, with their lengths:
C1: C2 2.757, H9 2.058, H10 2.056, H11 2.056
C2: C1 2.757, C3 2.279
C3: C2 2.279, C4 2.774
C4: C3 2.774, O5 2.669, H12 2.071, H13 2.056
O5: C4 2.669, C6 2.680
C6: O5 2.680, C7 2.847, H14 2.070, H15 2.067
C7: C6 2.847, O8 2.673, H16 2.056, H17 2.066
O8: C7 2.673, H18 1.815

Triple bond: C2#C3

SMILES: CC#CCOCCO